# Electron affinities of radicals (calculated, gas phase, 298.15 K, machine-learned potential, ±0.6 kcal/mol)

| radical | anion | electron affinity (kcal/mol) |
| --- | --- | --- |
| N#C[C]1CCCC(N)N(C(=O)c2cccc(C#N)c2)C1 | N#Cc1cccc(C(=O)N2C[C-](C#N)CCCC2N)c1 | 51.1 |
| N#Cc1cccc2c1[N]C=C2 | N#Cc1cccc2cc[n-]c12 | 70.8 |
| [O]c1ccc([N+](=O)[O-])s1 | O=[N+]([O-])c1ccc([O-])s1 | 74.2 |
| [C]#CCCOC(=S)Cc1ccc(C#N)cc1 | [C-]#CCCOC(=S)Cc1ccc(C#N)cc1 | 83.1 |